# Bonds broken and formed, calculated (isolated molecules, 298.15 K, bond dissociation enthalpies in kJ/mol, machine-learned potential, ±2 kJ/mol)

NCc1cc(O)no1 + F (hydrogen fluoride) → NCF + Oc1ccon1; broken C-C in NCc1cc(O)no1 434, F-H in F (hydrogen fluoride) 570; formed C-F in NCF 475, C-H in Oc1ccon1 496; ΔH 1004 - 971 = 33 kJ/mol

NCc1cc(O)on1 + CCl (chloromethane) → Cc1cc(O)on1 + NCCl; broken C-C in NCc1cc(O)on1 422, C-Cl in CCl (chloromethane) 350; formed C-C in Cc1cc(O)on1 458, C-Cl in NCCl 343; ΔH 772 - 801 = -29 kJ/mol